**Tautomers, computed (isolated molecules, 298.15 K, from a machine-learned potential, ±0.018 eV)**

{"tautomer_a": "CNC(O)=CCF", "tautomer_b": "CNC(=O)CCF", "delta_h_a_to_b_ev": -0.932, "delta_g_a_to_b_ev": -0.977, "b_at_equilibrium": ">99"}
{"tautomer_a": "CN=C(O)CCF", "tautomer_b": "CNC(=O)CCF", "delta_h_a_to_b_ev": -0.603, "delta_g_a_to_b_ev": -0.629, "b_at_equilibrium": ">99"}
{"tautomer_a": "CC(Cl)C=[N+]([O-])O", "tautomer_b": "CC(Cl)C[N+](=O)[O-]", "delta_h_a_to_b_ev": -0.533, "delta_g_a_to_b_ev": -0.526, "b_at_equilibrium": ">99"}
{"tautomer_a": "C=C(O)C(N)=CC1CO1", "tautomer_b": "CC(=O)C(=N)CC1CO1", "delta_h_a_to_b_ev": -0.495, "delta_g_a_to_b_ev": -0.541, "b_at_equilibrium": ">99"}
{"tautomer_a": "CC(=O)C(N)=CC1CO1", "tautomer_b": "CC(=O)C(=N)CC1CO1", "delta_h_a_to_b_ev": 0.127, "delta_g_a_to_b_ev": 0.091, "b_at_equilibrium": 3}
{"tautomer_a": "C=C(O)C(=N)CC1CO1", "tautomer_b": "CC(=O)C(=N)CC1CO1", "delta_h_a_to_b_ev": -0.323, "delta_g_a_to_b_ev": -0.374, "b_at_equilibrium": ">99"}
{"tautomer_a": "N=C(O)c1cc(=O)[nH]o1", "tautomer_b": "NC(=O)c1cc(O)no1", "delta_h_a_to_b_ev": -0.768, "delta_g_a_to_b_ev": -0.784, "b_at_equilibrium": ">99"}
{"tautomer_a": "N=C(O)c1cc(O)no1", "tautomer_b": "NC(=O)c1cc(O)no1", "delta_h_a_to_b_ev": -0.526, "delta_g_a_to_b_ev": -0.547, "b_at_equilibrium": ">99"}
{"tautomer_a": "NC(=O)c1cc(=O)[nH]o1", "tautomer_b": "NC(=O)c1cc(O)no1", "delta_h_a_to_b_ev": -0.266, "delta_g_a_to_b_ev": -0.262, "b_at_equilibrium": ">99"}